# Reaction thermochemistry, computed (gas phase, 298.15 K, ±0.5 kcal/mol)

{"reaction": "C#CCC(N)=O + O = C#CCC(=O)O + N", "type": "hydrolysis of the C(=O)-N bond", "delta_h_kcal_per_mol": 3.9, "delta_g_kcal_per_mol": 4.0}
{"reaction": "CP(C)C[N+](=O)[O-] + ClCl = CP(CCl)C[N+](=O)[O-] + Cl", "type": "chlorination of a saturated carbon", "delta_h_kcal_per_mol": -25.0, "delta_g_kcal_per_mol": -24.5}
{"reaction": "CC(C)COCCl + O = CC(C)COCO + Cl", "type": "exchange of chlorine for hydroxyl", "delta_h_kcal_per_mol": 1.6, "delta_g_kcal_per_mol": 2.2}